**Geometry, computed (gas phase, Å, at the energy minimum)**

41
C15H17BrClN5O2
H 0.009 3.781 -0.691
H 3.723 -5.084 -1.001
H -0.118 1.652 2.390
C -0.824 1.299 -0.976
C -0.836 1.424 1.591
H 0.530 -2.590 0.296
H 1.740 -4.483 -2.805
C -1.280 -0.016 1.827
C 2.316 -3.848 -2.155
N -2.123 4.733 0.780
Cl 0.162 1.732 -2.440
H 0.867 -2.241 -3.750
C 3.304 -4.124 -1.239
H 0.890 -0.418 -0.865
C -1.438 3.610 0.915
C -0.103 3.330 0.291
C -0.178 -1.064 1.628
H 4.389 -2.631 0.039
Br -1.881 -0.117 3.707
C -1.887 2.508 1.635
C -0.249 -1.825 0.307
H -3.636 1.883 2.764
C 1.094 -1.756 -2.805
N 2.132 -2.506 -2.143
C -3.137 2.649 2.189
O -1.143 -0.042 -0.972
N -3.830 3.795 2.031
N -3.327 4.804 1.360
H 0.930 1.393 0.269
H -1.764 1.829 -1.110
C -0.059 -0.955 -0.908
N 2.930 -1.888 -1.247
H 0.693 3.713 0.933
C 3.647 -2.866 -0.705
H -1.211 -2.331 0.209
H -2.171 -0.264 1.259
H 1.476 -0.750 -2.968
C -0.085 1.788 0.268
O -0.103 -1.739 -2.075
H 0.799 -0.587 1.740
H -0.249 -1.798 2.428

Structure: Cl[C@H]1O[C@H](OCn2cccn2)CC[C@@H](Br)[C@@H]2c3cnnnc3C[C@@H]21

26
C9H12N2O3
C -0.132 -0.508 1.141
O 0.109 -0.174 -4.597
H -2.831 -0.451 0.058
H -2.442 0.799 -1.112
C 1.633 2.589 1.454
H -0.334 -1.543 1.356
H 0.913 -1.542 3.571
O 1.843 0.006 2.559
H -0.245 -0.187 -5.488
C -0.668 -0.689 -2.601
C 0.864 0.252 1.674
C -0.288 1.577 0.261
H -0.513 2.491 -0.257
H -2.576 -1.469 -2.157
N 0.788 1.533 1.151
H 2.682 -1.399 3.731
C 1.845 -1.328 3.047
N -0.972 -0.652 -3.837
C -2.039 -0.070 -0.591
H -1.292 -2.029 -1.087
H 0.314 -0.364 -2.265
H 1.973 -2.033 2.225
O 1.517 3.683 0.965
C -0.869 0.350 0.238
C -1.684 -1.157 -1.615
H 2.405 2.314 2.178

Structure: COc1cc(CC/C=N/O)cn1C=O

26
C9H12N2O3
H -1.175 1.869 1.524
C 1.217 -1.439 -0.015
H -1.068 1.768 -1.412
C -1.328 2.399 0.592
H 2.277 -2.059 -2.309
H -1.199 -1.227 2.164
H 2.964 -0.525 -1.716
O -1.273 4.256 -0.595
C 1.294 -2.371 2.271
H -1.052 5.170 -0.410
H 0.448 -0.404 -1.774
H -2.830 0.100 0.463
N 0.675 -1.692 1.234
N -1.062 3.644 0.654
H 3.923 -2.024 -1.628
O 2.456 -1.900 -0.254
H -2.712 2.157 -0.991
H 2.301 -2.710 2.010
C 0.317 -0.742 -0.761
C -2.084 0.188 -0.330
H -2.516 -0.270 -1.221
C 2.927 -1.603 -1.561
C -0.851 -0.553 0.071
C -0.606 -1.135 1.273
O 0.769 -2.561 3.339
C -1.812 1.665 -0.619

Structure: COc1cc(CC/C=N\O)cn1C=O